Computed positions (Å) and forces (eV/Å, ±0.009), distorted molecules. Atoms in the order of the SMILES, hydrogens last

**CN(C)/C=N/C(=O)Cc1ccc([N+](=O)[O-])cc1**

Energy above the relaxed shape: 0.419 eV

Positions:
C1 -3.031 0.936 1.523
N2 -1.836 1.331 2.304
C3 -1.882 2.550 3.028
C4 -0.718 0.591 2.209
N5 -0.583 -0.494 1.501
C6 0.641 -1.073 1.679
O7 1.484 -0.849 2.507
C8 0.888 -2.191 0.664
C9 1.102 -1.559 -0.703
C10 2.379 -1.051 -1.009
C11 2.611 -0.393 -2.251
C12 1.549 -0.308 -3.113
N13 1.777 0.386 -4.410
O14 0.848 0.466 -5.187
O15 2.887 0.779 -4.607
C16 0.299 -0.763 -2.843
C17 0.078 -1.375 -1.570
H18 -3.212 1.684 0.780
H19 -2.836 -0.031 1.055
H20 -3.892 0.896 2.218
H21 -0.979 2.708 3.538
H22 -2.068 3.385 2.322
H23 -2.732 2.515 3.749
H24 0.114 0.989 2.819
H25 0.021 -2.796 0.632
H26 1.748 -2.750 0.973
H27 3.211 -1.165 -0.265
H28 3.578 -0.046 -2.520
H29 -0.477 -0.651 -3.552
H30 -0.891 -1.783 -1.339

Forces:
C1 0.365 -0.136 1.311
N2 0.055 -2.002 -1.377
C3 -2.027 0.728 -0.356
C4 -0.102 0.902 0.721
N5 -0.979 1.092 0.302
C6 0.529 -1.821 -1.081
O7 0.575 0.737 1.003
C8 0.192 1.295 -0.600
C9 1.589 0.049 1.472
C10 0.927 0.482 -0.551
C11 -0.219 -1.387 2.220
C12 0.214 0.888 -1.048
N13 -0.987 -1.213 0.962
O14 -0.555 0.158 -0.384
O15 1.751 0.894 -0.575
C16 -0.529 -0.929 2.124
C17 -0.835 0.284 -2.397
H18 -0.189 0.429 -0.524
H19 -0.082 0.247 0.198
H20 0.394 -0.100 -0.459
H21 1.132 0.226 0.686
H22 0.118 -0.264 0.463
H23 0.637 0.137 -0.394
H24 -0.284 -0.281 -0.322
H25 -0.841 -0.765 -0.009
H26 0.396 -0.285 0.134
H27 -0.916 0.133 -0.886
H28 0.464 0.312 -0.133
H29 -0.607 0.083 -0.514
H30 -0.185 0.106 0.015

**C=C[SiH2]CCl**

Energy above the relaxed shape: 0.168 eV

Positions:
C1 2.063 0.760 -0.394
C2 0.771 0.757 -0.649
Si3 -0.233 -0.816 -0.284
C4 -1.624 -0.391 0.915
Cl5 -2.724 0.830 0.241
H6 2.594 -0.077 0.026
H7 2.669 1.664 -0.640
H8 0.231 1.593 -1.087
H9 -0.887 -1.329 -1.523
H10 0.657 -1.833 0.359
H11 -2.234 -1.292 1.161
H12 -1.195 0.066 1.872

Forces:
C1 1.520 1.629 -0.408
C2 -1.797 -1.461 0.059
Si3 0.118 0.731 -0.252
C4 0.397 -0.239 1.532
Cl5 -0.111 0.135 -0.218
H6 0.005 -0.168 0.080
H7 -0.347 -0.833 0.332
H8 0.371 0.091 0.061
H9 0.218 -0.011 0.247
H10 -0.197 0.194 -0.194
H11 0.464 0.745 -0.019
H12 -0.641 -0.814 -1.220

**C#CCC(=O)/N=C/C(C)C**

Energy above the relaxed shape: 0.158 eV

Positions:
C1 0.541 -2.989 1.414
C2 -0.590 -2.576 1.373
C3 -1.954 -2.062 1.291
C4 -2.088 -0.973 0.236
O5 -2.914 -1.013 -0.641
N6 -1.230 0.115 0.447
C7 -0.332 0.355 -0.418
C8 0.619 1.499 -0.291
C9 0.500 2.408 -1.512
C10 2.040 0.956 -0.149
H11 1.534 -3.362 1.467
H12 -2.240 -1.634 2.252
H13 -2.653 -2.856 1.039
H14 -0.209 -0.289 -1.297
H15 0.344 2.048 0.609
H16 1.200 3.239 -1.430
H17 -0.506 2.812 -1.611
H18 0.740 1.859 -2.425
H19 2.321 0.382 -1.034
H20 2.820 1.857 -0.032
H21 2.128 0.305 0.721

Forces:
C1 -0.010 0.008 0.003
C2 0.017 0.000 0.008
C3 0.002 -0.025 -0.007
C4 -0.004 -0.001 0.007
O5 0.005 0.008 -0.006
N6 -0.024 -0.002 0.022
C7 0.053 -0.024 -0.034
C8 0.070 0.090 0.007
C9 -0.008 0.005 -0.015
C10 1.506 1.771 0.222
H11 -0.005 -0.002 -0.007
H12 -0.003 0.003 0.007
H13 -0.002 0.008 -0.002
H14 -0.007 0.004 0.003
H15 -0.001 0.007 0.006
H16 -0.003 -0.006 0.007
H17 0.002 -0.006 0.002
H18 -0.006 0.000 0.005
H19 0.064 0.075 0.010
H20 -1.708 -1.990 -0.260
H21 0.063 0.078 0.025

**COc1nccc(Br)n1**

Energy above the relaxed shape: 2.009 eV

Positions:
C1 0.637 0.300 -2.464
O2 0.429 -0.783 -1.703
C3 0.104 -0.580 -0.490
N4 -0.263 -1.583 0.388
C5 -0.711 -1.362 1.721
C6 -0.611 -0.063 2.253
C7 -0.137 0.859 1.237
Br8 -0.161 2.673 1.832
N9 0.159 0.660 0.011
H10 1.570 0.625 -2.120
H11 1.016 -0.220 -3.415
H12 -0.097 0.990 -2.554
H13 -0.854 -2.197 2.239
H14 -0.782 0.196 3.193

Forces:
C1 4.725 -2.021 -3.795
O2 -1.778 -4.024 0.930
C3 -1.755 -0.826 6.737
N4 -0.647 -0.444 -0.543
C5 3.247 4.923 -4.917
C6 1.324 -1.712 -6.268
C7 -1.499 0.043 2.908
Br8 0.249 0.163 -0.064
N9 0.456 0.768 -1.505
H10 1.101 2.043 0.477
H11 -1.352 1.312 0.550
H12 -2.230 1.876 -0.201
H13 -1.022 -3.268 1.989
H14 -0.819 1.168 3.704